# Conformers, calculated (isolated molecules, atoms numbered as in the SMILES, hydrogens last, machine-learned potential, ±0.4 kJ/mol)

## O=S(=O)(NC1CCSCC1)c1ccc[nH]1

conformer: shape | energy above the lowest (kJ/mol)
1: O1-S2-N4-C5 176°; S2-N4-C5-C6 140°; O1-S2-C11-C12 -37°; N4 on C5 equatorial | 0.00
2: O1-S2-N4-C5 171°; S2-N4-C5-C6 132°; O1-S2-C11-C12 161°; N4 on C5 equatorial | 0.19
3: O1-S2-N4-C5 -178°; S2-N4-C5-C6 -145°; O1-S2-C11-C12 39°; N4 on C5 axial | 3.51
4: O1-S2-N4-C5 -56°; S2-N4-C5-C6 -146°; O1-S2-C11-C12 -176°; N4 on C5 axial | 4.04
5: O1-S2-N4-C5 -36°; S2-N4-C5-C6 -147°; O1-S2-C11-C12 172°; N4 on C5 axial | 7.80

## OB(O)c1ccc(-c2cccs2)cc1

1: H15-O1-B2-O3 0°; O1-B2-O3-H16 180°; O1-B2-C4-C5 -2°; C6-C7-C8-C9 -24° | 0.00
2: H15-O1-B2-O3 -179°; O1-B2-O3-H16 1°; O1-B2-C4-C5 -177°; C6-C7-C8-C9 -154° | 0.21
3: H15-O1-B2-O3 0°; O1-B2-O3-H16 0°; O1-B2-C4-C5 -1°; C6-C7-C8-C9 154° | 8.23

## O=C(/C=C/O)CC1CC1

1: O1-C2-C3-C4 0°; C3-C4-O5-H12 0°; O1-C2-C6-C7 10°; C2-C6-C7-C8 160° | 0.00
2: O1-C2-C3-C4 178°; C3-C4-O5-H12 0°; O1-C2-C6-C7 99°; C2-C6-C7-C8 -76° | 0.19
3: O1-C2-C3-C4 -180°; C3-C4-O5-H12 0°; O1-C2-C6-C7 -5°; C2-C6-C7-C8 -158° | 0.30
4: O1-C2-C3-C4 -179°; C3-C4-O5-H12 1°; O1-C2-C6-C7 -79°; C2-C6-C7-C8 -160° | 2.03
5: O1-C2-C3-C4 -1°; C3-C4-O5-H12 180°; O1-C2-C6-C7 10°; C2-C6-C7-C8 90° | 2.30

## O=C(/C=C\O)CC1CC1

1: O1-C2-C3-C4 0°; C3-C4-O5-H12 0°; O1-C2-C6-C7 -10°; C2-C6-C7-C8 -157°; hydrogen bond O5-H···O1 1.69 Å | 0.00
2: O1-C2-C3-C4 1°; C3-C4-O5-H12 0°; O1-C2-C6-C7 -105°; C2-C6-C7-C8 77°; hydrogen bond O5-H···O1 1.68 Å | 0.09
3: O1-C2-C3-C4 0°; C3-C4-O5-H12 0°; O1-C2-C6-C7 78°; C2-C6-C7-C8 84°; hydrogen bond O5-H···O1 1.67 Å | 0.82

## C[S@](=O)C[C@H](Br)CF

1: C1-S2-C4-C5 171°; S2-C4-C5-Br6 51°; C4-C5-C7-F8 -62° | 0.00
2: C1-S2-C4-C5 78°; S2-C4-C5-Br6 -153°; C4-C5-C7-F8 57° | 1.71
3: C1-S2-C4-C5 76°; S2-C4-C5-Br6 -93°; C4-C5-C7-F8 -60° | 1.73
4: C1-S2-C4-C5 171°; S2-C4-C5-Br6 -172°; C4-C5-C7-F8 -177° | 2.97
5: C1-S2-C4-C5 -58°; S2-C4-C5-Br6 -55°; C4-C5-C7-F8 -62° | 3.52

## N#Cc1ccc([C@H]2CCC=C[C@H]2C(F)(F)F)cc1

1: C5-C6-C7-C8 -30°; C11-C12-C13-F14 -166° | 0.00
2: C5-C6-C7-C8 100°; C11-C12-C13-F14 177° | 0.54